Bond strengths, calculated (isolated molecules, 298.15 K, machine-learned potential, ±0.02 eV)

**O=C(CCCl)c1ccco1**

| bond | radicals formed | bond dissociation enthalpy (eV) |
| --- | --- | --- |
| C-H | O=C(CCCl)c1[c]cco1 + hydrogen atom, [H] | 5.252 |
| C-H | O=C(CCCl)c1c[c]co1 + hydrogen atom, [H] | 5.217 |
| C-H | O=C(CCCl)c1cc[c]o1 + hydrogen atom, [H] | 5.196 |
| C-C | O=[C]CCCl + [c]1ccco1 | 4.664 |
| C-H | O=C(C[CH]Cl)c1ccco1 + hydrogen atom, [H] | 4.245 |
| C-H | O=C([CH]CCl)c1ccco1 + hydrogen atom, [H] | 4.030 |
| C-C | O=[C]c1ccco1 + [CH2]CCl | 3.706 |
| C-Cl | [CH2]CC(=O)c1ccco1 + chlorine atom, [Cl] | 3.657 |
| C-C | [CH2]C(=O)c1ccco1 + [CH2]Cl | 3.576 |

**Cc1nc(C2CC2)cs1**

| bond | radicals formed | bond dissociation enthalpy (eV) |
| --- | --- | --- |
| C-H | Cc1nc(C2CC2)[c]s1 + hydrogen atom, [H] | 5.117 |
| C-C | Cc1n[c]cs1 + [CH]1CC1 | 4.984 |
| C-H | Cc1nc(C2[CH]C2)cs1 + hydrogen atom, [H] | 4.701 |
| C-C | methyl radical, [CH3] + [c]1nc(C2CC2)cs1 | 4.438 |
| C-H | Cc1nc([C]2CC2)cs1 + hydrogen atom, [H] | 4.265 |
| C-H | [CH2]c1nc(C2CC2)cs1 + hydrogen atom, [H] | 3.752 |

**CC(C)CC(CC=O)[N+](=O)[O-]**

| bond | radicals formed | bond dissociation enthalpy (eV) |
| --- | --- | --- |
| C-H | [CH2]C(C)CC(CC=O)[N+](=O)[O-] + hydrogen atom, [H] | 4.357 |
| C-H | CC(C)[CH]C(CC=O)[N+](=O)[O-] + hydrogen atom, [H] | 4.274 |
| C-H | C[C](C)CC(CC=O)[N+](=O)[O-] + hydrogen atom, [H] | 4.118 |
| C-H | CC(C)C[C](CC=O)[N+](=O)[O-] + hydrogen atom, [H] | 4.029 |
| C-H | CC(C)CC([CH]C=O)[N+](=O)[O-] + hydrogen atom, [H] | 4.015 |
| C-H | CC(C)CC(C[C]=O)[N+](=O)[O-] + hydrogen atom, [H] | 3.855 |
| C-C | isopropyl radical, C[CH]C + [CH2]C(CC=O)[N+](=O)[O-] | 3.809 |
| C-C | [CH2]C(C)C + O=CC[CH][N+](=O)[O-] | 3.780 |
| C-C | methyl radical, [CH3] + C[CH]CC(CC=O)[N+](=O)[O-] | 3.775 |
| C-C | [CH2]C(CC(C)C)[N+](=O)[O-] + formyl radical, [CH]=O | 3.570 |
| C-C | CC(C)C[CH][N+](=O)[O-] + [CH2]C=O | 3.392 |
| C-N | CC(C)C[CH]CC=O + O=[N+][O-] | 2.634 |

**CCNc1cccc(C(F)(F)F)c1**

| bond | radicals formed | bond dissociation enthalpy (eV) |
| --- | --- | --- |
| C-F | CCNc1cccc([C](F)F)c1 + fluorine atom, [F] | 5.186 |
| C-H | CCNc1cc[c]c(C(F)(F)F)c1 + hydrogen atom, [H] | 4.995 |
| C-H | CCNc1[c]c(C(F)(F)F)ccc1 + hydrogen atom, [H] | 4.946 |
| C-H | CCNc1[c]ccc(C(F)(F)F)c1 + hydrogen atom, [H] | 4.906 |
| C-H | CCNc1c[c]cc(C(F)(F)F)c1 + hydrogen atom, [H] | 4.899 |
| C-C | CCNc1c[c]ccc1 + F[C](F)F | 4.810 |
| C-H | [CH2]CNc1cccc(C(F)(F)F)c1 + hydrogen atom, [H] | 4.429 |
| C-N | CC[NH] + FC(F)(F)c1c[c]ccc1 | 4.414 |
| C-H | C[CH]Nc1cccc(C(F)(F)F)c1 + hydrogen atom, [H] | 3.953 |
| N-H | CC[N]c1cccc(C(F)(F)F)c1 + hydrogen atom, [H] | 3.891 |
| C-C | methyl radical, [CH3] + [CH2]Nc1cccc(C(F)(F)F)c1 | 3.545 |
| C-N | ethyl radical, [CH2]C + [NH]c1cccc(C(F)(F)F)c1 | 3.239 |

**O=C(Nc1cnns1)NC1CCCN1**

| bond | radicals formed | bond dissociation enthalpy (eV) |
| --- | --- | --- |
| C-H | O=C(Nc1[c]nns1)NC1CCCN1 + hydrogen atom, [H] | 5.040 |
| C-N | [NH]C(=O)NC1CCCN1 + [c]1cnns1 | 4.877 |
| N-H | O=C([N]C1CCCN1)Nc1cnns1 + hydrogen atom, [H] | 4.630 |
| C-N | O=[C]Nc1cnns1 + [NH]C1CCCN1 | 4.376 |
| C-H | O=C(Nc1cnns1)NC1[CH]CCN1 + hydrogen atom, [H] | 4.275 |
| C-H | O=C(Nc1cnns1)NC1C[CH]CN1 + hydrogen atom, [H] | 4.238 |
| N-H | O=C(Nc1cnns1)NC1CCC[N]1 + hydrogen atom, [H] | 4.129 |
| C-H | O=C(Nc1cnns1)NC1CC[CH]N1 + hydrogen atom, [H] | 4.100 |
| C-H | O=C(N[C]1CCCN1)Nc1cnns1 + hydrogen atom, [H] | 3.988 |
| C-N | [NH]C(=O)Nc1cnns1 + [CH]1CCCN1 | 3.929 |
| N-H | O=C([N]c1cnns1)NC1CCCN1 + hydrogen atom, [H] | 3.844 |
| C-N | O=[C]NC1CCCN1 + [NH]c1cnns1 | 3.585 |

**CC(=O)OCC(=O)OCN**

| bond | radicals formed | bond dissociation enthalpy (eV) |
| --- | --- | --- |
| N-H | CC(=O)OCC(=O)OC[NH] + hydrogen atom, [H] | 4.496 |
| C-O | acetyl radical, C[C]=O + NCOC(=O)C[O] | 4.409 |
| C-O | CC(=O)OC[C]=O + NC[O] | 4.322 |
| C-H | [CH2]C(=O)OCC(=O)OCN + hydrogen atom, [H] | 4.286 |
| C-H | CC(=O)OCC(=O)O[CH]N + hydrogen atom, [H] | 4.205 |
| C-C | methyl radical, [CH3] + NCOC(=O)CO[C]=O | 4.176 |
| C-H | CC(=O)O[CH]C(=O)OCN + hydrogen atom, [H] | 4.046 |
| C-N | [CH2]OC(=O)COC(C)=O + amino radical, [NH2] | 3.954 |
| C-C | [CH2]OC(C)=O + NCO[C]=O | 3.888 |
| C-O | CC(=O)OCC([O])=O + [CH2]N | 3.878 |
| C-O | CC([O])=O + [CH2]C(=O)OCN | 3.604 |

**CS(=O)CN=C=N**

| bond | radicals formed | bond dissociation enthalpy (eV) |
| --- | --- | --- |
| C-H | [CH2]S(=O)CN=C=N + hydrogen atom, [H] | 4.434 |
| C-H | CS(=O)[CH]N=C=N + hydrogen atom, [H] | 4.004 |
| N-H | CS(=O)CN=C=[N] + hydrogen atom, [H] | 3.959 |
| C-N | [CH2]S(C)=O + [N]=C=N | 3.269 |
| C-S | methyl radical, [CH3] + N=C=NC[S]=O | 2.458 |
| C-S | C[S]=O + [CH2]N=C=N | 2.081 |

**CSCC(C)OC(=O)CC(F)F**

| bond | radicals formed | bond dissociation enthalpy (eV) |
| --- | --- | --- |
| C-F | CSCC(C)OC(=O)C[CH]F + fluorine atom, [F] | 5.262 |
| C-H | [CH2]C(CSC)OC(=O)CC(F)F + hydrogen atom, [H] | 4.474 |
| C-O | CSCC(C)[O] + O=[C]CC(F)F | 4.472 |
| C-H | CSCC(C)OC(=O)C[C](F)F + hydrogen atom, [H] | 4.467 |
| C-H | CSCC(C)OC(=O)[CH]C(F)F + hydrogen atom, [H] | 4.287 |
| C-H | CSC[C](C)OC(=O)CC(F)F + hydrogen atom, [H] | 4.281 |
| C-C | CSCC(C)O[C]=O + [CH2]C(F)F | 4.108 |
| C-H | [CH2]SCC(C)OC(=O)CC(F)F + hydrogen atom, [H] | 4.087 |
| C-H | CS[CH]C(C)OC(=O)CC(F)F + hydrogen atom, [H] | 4.050 |
| C-O | C[CH]CSC + [O]C(=O)CC(F)F | 4.016 |
| C-C | [CH2]C(=O)OC(C)CSC + F[CH]F | 3.966 |
| C-C | CSC[CH]OC(=O)CC(F)F + methyl radical, [CH3] | 3.923 |
| C-C | [CH2]SC + C[CH]OC(=O)CC(F)F | 3.589 |
| C-S | C[S] + [CH2]C(C)OC(=O)CC(F)F | 3.242 |
| C-S | methyl radical, [CH3] + CC(C[S])OC(=O)CC(F)F | 3.233 |